# Calculated bond dissociation enthalpy by substituent (gas phase, 298.15 K, machine-learned potential, ±0.02 eV)

| substituent | molecule | product | bond dissociation enthalpy (eV) |
| --- | --- | --- | --- |
| vinyl | C=CCCC(C)C(C)(C)C | [CH2]C=C + [CH2]C(C)C(C)(C)C | 3.173 |
| formyl | CC(CCC=O)C(C)(C)C | [CH2]C(C)C(C)(C)C + [CH2]C=O | 3.539 |
| methoxycarbonyl | COC(=O)CCC(C)C(C)(C)C | [CH2]C(=O)OC + [CH2]C(C)C(C)(C)C | 3.659 |
| carboxy | CC(CCC(=O)O)C(C)(C)C | [CH2]C(C)C(C)(C)C + [CH2]C(=O)O | 3.693 |
| carbamoyl | CC(CCC(N)=O)C(C)(C)C | [CH2]C(C)C(C)(C)C + [CH2]C(N)=O | 3.705 |
| methyl | CCCC(C)C(C)(C)C | [CH2]C + [CH2]C(C)C(C)(C)C | 3.762 |
| isopropyl | CC(C)CCC(C)C(C)(C)C | [CH2]C(C)C + [CH2]C(C)C(C)(C)C | 3.780 |
| ethyl | CCCCC(C)C(C)(C)C | [CH2]CC + [CH2]C(C)C(C)(C)C | 3.780 |
| aminomethyl | CC(CCCN)C(C)(C)C | [CH2]C(C)C(C)(C)C + [CH2]CN | 3.799 |
| H | CCC(C)C(C)(C)C | [CH3] + [CH2]C(C)C(C)(C)C | 3.801 |
| nitro | CC(CC[N+](=O)[O-])C(C)(C)C | [CH2]C(C)C(C)(C)C + [CH2][N+](=O)[O-] | 3.905 |
| trifluoromethyl | CC(CCC(F)(F)F)C(C)(C)C | [CH2]C(C)C(C)(C)C + [CH2]C(F)(F)F | 3.975 |